Bracelet cut from gold, Au50, computed

Root-mean-square spreads of the atoms along three axes (Å): as cut 5.9 × 5.0 × 1.1, relaxed 3.5 × 3.0 × 1.8

Energy released: 32.1 eV, error not measured

As cut (Å):
Au (-8.09, -4.06, 0.02); Au (-8.14, -2.03, -2.02); Au (-8.10, 0.01, 0.01); Au (-8.07, 2.02, -2.01); Au (-8.12, 4.01, 0.02); Au (-6.07, -6.05, 0.01); Au (-6.06, -4.04, -2.02); Au (-6.09, -2.06, -0.03); Au (-6.05, 1.98, -0.05); Au (-6.09, 4.03, -2.04); Au (-6.03, 6.07, 0.03); Au (-4.03, -8.08, 0.02); Au (-4.05, -6.07, -2.02); Au (-4.05, -4.07, 0.00); Au (-4.06, 4.02, 0.02); Au (-4.03, 6.03, -1.99); Au (-4.07, 8.10, -0.02); Au (-2.00, -8.09, -2.05); Au (-2.04, -6.08, -0.02); Au (-2.00, 6.07, 0.02); Au (-2.02, 8.10, -2.00); Au (0.02, -8.08, 0.02); Au (-0.01, 8.04, 0.01); Au (2.01, -6.08, -0.01); Au (2.01, 6.06, -0.00); Au (1.96, 8.07, -2.03); Au (4.07, -8.06, -0.01); Au (4.00, -6.08, -2.01); Au (4.05, -4.06, 0.01); Au (4.02, -0.01, -0.03); Au (4.02, 4.09, 0.02); Au (4.04, 6.05, -1.97); Au (4.05, 8.09, 0.01); Au (6.02, -6.07, 0.02); Au (6.08, -4.05, -2.02); Au (6.10, -2.01, -0.01); Au (6.08, -0.01, -2.03); Au (6.06, -0.01, 2.01); Au (6.04, 2.06, -0.01); Au (6.07, 4.05, -2.02); Au (6.04, 6.08, 0.02); Au (8.11, -2.02, -1.97); Au (8.10, -1.98, 2.03); Au (8.09, -0.01, -0.00); Au (8.11, 2.03, -2.00); Au (8.10, 2.03, 2.03); Au (8.10, 4.05, -0.01); Au (10.14, -2.01, 0.02); Au (10.12, -0.01, -2.02); Au (10.13, 2.03, 0.02)

Relaxed (Å):
Au -3.70 -2.21 0.83
Au -2.98 -0.21 -1.10
Au -4.55 0.33 1.11
Au -3.64 2.32 -0.64
Au -5.34 2.87 1.47
Au -1.02 -2.83 1.20
Au -2.40 -2.74 -1.54
Au -1.91 -0.27 1.63
Au -2.71 2.33 2.01
Au -1.25 1.70 -1.94
Au -3.55 4.74 0.81
Au -2.76 -4.72 0.29
Au -0.33 -3.05 -3.15
Au -0.34 -0.89 -1.32
Au -0.13 1.75 1.73
Au -2.08 4.28 -1.51
Au -1.74 6.54 -0.01
Au -1.87 -5.30 -2.25
Au -0.03 -4.88 -0.29
Au -0.87 4.28 1.26
Au -0.46 6.24 -2.42
Au 0.73 -5.59 -2.88
Au 0.92 5.98 -0.00
Au 1.69 -3.36 1.14
Au 1.76 3.55 0.96
Au -0.53 3.75 -3.63
Au 2.51 -4.52 -1.20
Au 2.23 -3.54 -3.79
Au 1.35 -0.93 -3.46
Au 0.74 -0.83 1.53
Au 1.47 1.05 -0.50
Au 1.28 1.84 -3.10
Au 1.59 4.49 -2.19
Au 4.59 -3.31 -2.44
Au 3.91 -1.54 -4.42
Au 2.37 -1.56 -0.86
Au 3.54 0.39 -2.58
Au 3.39 -1.32 1.93
Au 2.51 1.24 2.09
Au 3.50 2.82 -1.54
Au 3.51 5.17 -0.24
Au 5.93 -0.93 -2.69
Au 4.37 -3.22 0.30
Au 5.98 -1.16 1.11
Au 5.59 1.25 -1.07
Au 5.01 0.74 2.75
Au 4.55 2.86 1.01
Au 6.76 -2.82 -0.89
Au 7.79 -0.30 -0.74
Au 7.04 1.50 1.15